**Computed conformers (isolated molecules, atoms numbered as in the SMILES, hydrogens last, machine-learned potential, ±0.004 eV)**

**CC[C@@H]1C[C@H](CO)OC1=O**

conformer: shape, relative energy (eV)
- 1: C1-C2-C3-C4 -65°; C4-C5-C6-O7 -56°; C5-C6-O7-H22 -63°, 0.000
- 2: C1-C2-C3-C4 57°; C4-C5-C6-O7 -57°; C5-C6-O7-H22 -62°, 0.016
- 3: C1-C2-C3-C4 -65°; C4-C5-C6-O7 -179°; C5-C6-O7-H22 57°, 0.018
- 4: C1-C2-C3-C4 -168°; C4-C5-C6-O7 -56°; C5-C6-O7-H22 -63°, 0.027
- 5: C1-C2-C3-C4 57°; C4-C5-C6-O7 -179°; C5-C6-O7-H22 58°, 0.036

**CC[C@@H]1C[C@H](Cc2ccccc2)C(=O)O1**

- 1: C1-C2-C3-C4 179°; C4-C5-C6-C7 -49°; C5-C6-C7-C8 97°, 0.000
- 2: C1-C2-C3-C4 -65°; C4-C5-C6-C7 -49°; C5-C6-C7-C8 98°, 0.007
- 3: C1-C2-C3-C4 61°; C4-C5-C6-C7 -51°; C5-C6-C7-C8 -79°, 0.010
- 4: C1-C2-C3-C4 179°; C4-C5-C6-C7 64°; C5-C6-C7-C8 77°, 0.019
- 5: C1-C2-C3-C4 -65°; C4-C5-C6-C7 64°; C5-C6-C7-C8 77°, 0.026

**CC[C@@H]1C[C@@H](Cc2ccccc2)OC1=O**

- 1: C1-C2-C3-C4 60°; C4-C5-C6-C7 52°; C5-C6-C7-C8 -98°, 0.000
- 2: C1-C2-C3-C4 -169°; C4-C5-C6-C7 52°; C5-C6-C7-C8 79°, 0.006
- 3: C1-C2-C3-C4 -66°; C4-C5-C6-C7 -69°; C5-C6-C7-C8 105°, 0.035
- 4: C1-C2-C3-C4 59°; C4-C5-C6-C7 -70°; C5-C6-C7-C8 105°, 0.056

**CC[C@@H]1C[C@@H](N(C)C)C(=O)O1**

- 1: C1-C2-C3-C4 175°; C4-C5-N6-C7 -162°, 0.000
- 2: C1-C2-C3-C4 -66°; C4-C5-N6-C7 -171°, 0.007
- 3: C1-C2-C3-C4 -66°; C4-C5-N6-C7 -74°, 0.015
- 4: C1-C2-C3-C4 -74°; C4-C5-N6-C7 72°, 0.016
- 5: C1-C2-C3-C4 54°; C4-C5-N6-C7 -161°, 0.016

**CC[C@@H]1C[C@H](N)OC1=O**

- 1: C1-C2-C3-C4 -66°; C4-C5-N6-H19 -180°, 0.000
- 2: C1-C2-C3-C4 57°; C4-C5-N6-H19 -180°, 0.016
- 3: C1-C2-C3-C4 -168°; C4-C5-N6-H19 -179°, 0.025
- 4: C1-C2-C3-C4 58°; C4-C5-N6-H19 -57°, 0.081
- 5: C1-C2-C3-C4 -174°; C4-C5-N6-H19 -55°, 0.095

**CC[C@@H]1C[C@@H](NC(C)=O)C(=O)O1**

- 1: C1-C2-C3-C4 176°; C4-C5-N6-C7 -75°; C5-N6-C7-C8 -171°, 0.000
- 2: C1-C2-C3-C4 -74°; C4-C5-N6-C7 -75°; C5-N6-C7-C8 -171°, 0.011
- 3: C1-C2-C3-C4 53°; C4-C5-N6-C7 -74°; C5-N6-C7-C8 -170°, 0.022
- 4: C1-C2-C3-C4 179°; C4-C5-N6-C7 -75°; C5-N6-C7-C8 -170°, 0.098
- 5: C1-C2-C3-C4 -66°; C4-C5-N6-C7 -75°; C5-N6-C7-C8 -170°, 0.112